Isomers of C13H16N4O, calculated (isolated molecules, 298.15 K, ±0.03 eV):

{"isomer": "CC(C)(C)c1ccccc1C(=O)Nc1nc[nH]n1", "delta_h_relative_to_the_lowest_isomer_listed_ev": 0.000}
{"isomer": "CC(C)(CCC(=O)c1ncn[nH]1)c1cccnc1", "delta_h_relative_to_the_lowest_isomer_listed_ev": 0.346}
{"isomer": "c1ncc2ccc(OC[C@@H]3CCNCN3)cc2n1", "delta_h_relative_to_the_lowest_isomer_listed_ev": 0.659}
{"isomer": "Cc1nn[nH]c1[C@@H](O)[C@@H]1CCc2ccccc2N1", "delta_h_relative_to_the_lowest_isomer_listed_ev": 0.724}
{"isomer": "C=Cn1cnc([C@@H](CCO)Cc2ccccn2)n1", "delta_h_relative_to_the_lowest_isomer_listed_ev": 1.080}
{"isomer": "NNc1cccc(CNc2cncc(CO)c2)c1", "delta_h_relative_to_the_lowest_isomer_listed_ev": 1.588}